**Bond strengths, calculated (gas phase, 298.15 K, ±0.02 eV)**

C=Cc1nc(N)co1:

bond	radicals formed	bond dissociation enthalpy (eV)
N-H	C=Cc1nc([NH])co1 + [H] (hydrogen atom)	3.784
C-H	C=[C]c1nc(N)co1 + [H] (hydrogen atom)	4.608
C-N	C=Cc1n[c]co1 + [NH2] (amino radical)	4.775
C-H	[CH]=Cc1nc(N)co1 + [H] (hydrogen atom)	4.896
C-H	C=Cc1nc(N)[c]o1 + [H] (hydrogen atom)	4.985
C-C	[CH]=C (vinyl radical) + Nc1co[c]n1	5.445

N#Cc1cnc(O)nc1:

bond	radicals formed	bond dissociation enthalpy (eV)
O-H	N#Cc1cnc([O])nc1 + [H] (hydrogen atom)	4.558
C-H	N#Cc1[c]nc(O)nc1 + [H] (hydrogen atom)	4.702
C-O	N#Cc1cn[c]nc1 + [OH] (hydroxyl radical)	5.189
C-C	[C]#N + Oc1nc[c]cn1	5.842

CC(N)C(=O)NCCl:

bond	radicals formed	bond dissociation enthalpy (eV)
C-C	[CH3] (methyl radical) + N[CH]C(=O)NCCl	3.229
C-Cl	[CH2]NC(=O)C(C)N + [Cl] (chlorine atom)	3.384
C-N	C[CH]C(=O)NCCl + [NH2] (amino radical)	3.564
C-C	C[CH]N + O=[C]NCCl	3.662
C-H	C[C](N)C(=O)NCCl + [H] (hydrogen atom)	3.706
C-H	CC(N)C(=O)N[CH]Cl + [H] (hydrogen atom)	4.105
C-N	CC(N)C([NH])=O + [CH2]Cl	4.212
C-N	CC(N)[C]=O + [NH]CCl	4.241
N-H	CC([NH])C(=O)NCCl + [H] (hydrogen atom)	4.370
C-H	[CH2]C(N)C(=O)NCCl + [H] (hydrogen atom)	4.445
N-H	CC(N)C(=O)[N]CCl + [H] (hydrogen atom)	4.882

C=CC(C)(C)CC(C)C:

bond	radicals formed	bond dissociation enthalpy (eV)
C-C	C=C[C](C)C + [CH2]C(C)C	3.040
C-C	C=C[C](C)CC(C)C + [CH3] (methyl radical)	3.057
C-C	C=CC(C)(C)C[CH]C + [CH3] (methyl radical)	3.718
C-C	[CH2]C(C)(C)C=C + C[CH]C (isopropyl radical)	3.722
C-H	C=CC(C)(C)C[C](C)C + [H] (hydrogen atom)	4.112
C-C	[CH]=C (vinyl radical) + C[C](C)CC(C)C	4.130
C-H	C=CC(C)(C)[CH]C(C)C + [H] (hydrogen atom)	4.234
C-H	[CH2]C(C)CC(C)(C)C=C + [H] (hydrogen atom)	4.409
C-H	[CH2]C(C)(C=C)CC(C)C + [H] (hydrogen atom)	4.422
C-H	C=[C]C(C)(C)CC(C)C + [H] (hydrogen atom)	4.645
C-H	[CH]=CC(C)(C)CC(C)C + [H] (hydrogen atom)	4.793

FC1CC(Cl)CC1F:

bond	radicals formed	bond dissociation enthalpy (eV)
C-Cl	FC1C[CH]CC1F + [Cl] (chlorine atom)	3.533
C-H	FC1C[C](Cl)CC1F + [H] (hydrogen atom)	4.105
C-H	FC1[CH]C(Cl)CC1F + [H] (hydrogen atom)	4.267
C-H	F[C]1CC(Cl)CC1F + [H] (hydrogen atom)	4.320
C-F	[F] (fluorine atom) + FC1[CH]CC(Cl)C1	4.792

C=CCC1C2C=CC21:

bond	radicals formed	bond dissociation enthalpy (eV)
C-C	[CH2]C=C (allyl radical) + [CH]1C2C=CC12	3.558
C-H	C=C[CH]C1C2C=CC12 + [H] (hydrogen atom)	3.629
C-C	[CH]=C (vinyl radical) + [CH2]C1C2C=CC12	4.211
C-H	C=CC[C]1C2C=CC12 + [H] (hydrogen atom)	4.551
C-H	C=[C]CC1C2C=CC21 + [H] (hydrogen atom)	4.674
C-H	C=CCC1C2[C]=CC21 + [H] (hydrogen atom)	4.760
C-H	[CH]=CCC1C2C=CC21 + [H] (hydrogen atom)	4.822
C-H	C=CCC1[C]2C=CC21 + [H] (hydrogen atom)	4.856

O=C(F)C[N+](=O)[O-]:

bond	radicals formed	bond dissociation enthalpy (eV)
C-N	[CH2]C(=O)F + O=[N+][O-]	2.083
C-C	O=[C]F + [CH2][N+](=O)[O-]	3.794
C-H	O=C(F)[CH][N+](=O)[O-] + [H] (hydrogen atom)	4.259
C-F	O=[C]C[N+](=O)[O-] + [F] (fluorine atom)	5.124

O=C1CCCN1[N+](=O)[O-]:

bond	radicals formed	bond dissociation enthalpy (eV)
N-N	O=C1CCC[N]1 + O=[N+][O-]	2.023
C-H	O=C1[CH]CCN1[N+](=O)[O-] + [H] (hydrogen atom)	4.100
C-H	O=C1CC[CH]N1[N+](=O)[O-] + [H] (hydrogen atom)	4.148
C-H	O=C1C[CH]CN1[N+](=O)[O-] + [H] (hydrogen atom)	4.293